# Geometry and vibrations, calculated (isolated molecules, Å, at the energy minimum)

## C/N=C(/CO)CCC#N, C6H10N2O

Harmonic vibrations (cm^-1): 48, 75, 93, 142, 160, 208, 243, 265, 336, 377, 438, 476, 510, 570, 668, 766, 822, 937, 989, 1007, 1055, 1100, 1121, 1132, 1154, 1183, 1251, 1264, 1298, 1319, 1342, 1388, 1443, 1478, 1482, 1491, 1504, 1508, 1524, 1740, 2299, 2991, 3015, 3028, 3062, 3072, 3102, 3106, 3122, 3125, 3663
Zero-point energy: 416 kJ/mol
Entropy at 298.15 K (vibrations below 60 cm^-1 counted as 60): 417.0 J/(mol K)
Rotational constants (GHz): 2.832, 0.818, 0.672

19
C/N=C(/CO)CCC#N
H -1.5406 -0.7832 -0.8715
C -0.5592 -0.3163 -0.7894
C 1.3564 1.7976 -0.0598
H -2.4315 0.1316 1.2545
H -1.3355 -1.1685 1.7047
C 0.5246 -1.3958 -0.9225
C 0.4249 -2.0956 -2.2025
N 0.3244 -2.6242 -3.2255
O -1.1822 0.5340 2.8392
H 1.2273 1.4623 -1.0906
H -0.4708 0.3935 -1.6102
H 2.3496 1.5062 0.2811
C -0.4496 0.3796 0.5440
H 1.5164 -0.9517 -0.8474
H 0.4348 -2.1258 -0.1183
C -1.4148 -0.0791 1.6074
H -0.4683 1.1677 2.6697
N 0.3780 1.2832 0.8766
H 1.3162 2.8844 -0.0393

## O=C(CF)/N=C/CCl, C4H5ClFNO

Harmonic vibrations (cm^-1): 34, 76, 96, 142, 170, 276, 326, 375, 474, 590, 688, 772, 879, 911, 1015, 1041, 1084, 1129, 1192, 1215, 1273, 1283, 1386, 1428, 1479, 1484, 1704, 1804, 3057, 3085, 3093, 3109, 3176
Zero-point energy: 238 kJ/mol
Entropy at 298.15 K (vibrations below 60 cm^-1 counted as 60): 393.3 J/(mol K)
Rotational constants (GHz): 4.935, 0.585, 0.561

13
O=C(CF)/N=C/CCl
C -0.4678 -0.2181 -1.2457
O 0.0675 0.2865 -2.1943
F -2.5109 -0.4803 -2.4165
C -1.8775 -0.7555 -1.2395
N 0.1672 -0.4542 0.0055
H 2.7240 0.4272 1.5304
H 1.4219 -0.6043 2.1849
C 1.6550 0.3416 1.7098
H -1.8375 -1.8344 -1.0870
H -2.4309 -0.3086 -0.4121
C 0.8940 0.4947 0.4387
H 0.9885 1.4424 -0.0945
Cl 1.2064 1.6630 2.8204

## C[C@@H](c1nnn[nH]1)c1cnccc1Cc1ccnnc1, C13H13N7

Harmonic vibrations (cm^-1): 32, 42, 58, 74, 80, 104, 147, 179, 196, 202, 228, 265, 274, 309, 340, 374, 377, 434, 455, 480, 555, 581, 585, 626, 644, 677, 698, 732, 757, 764, 780, 809, 828, 847, 873, 877, 939, 950, 963, 994, 998, 1000, 1012, 1016, 1055, 1070, 1072, 1078, 1083, 1106, 1122, 1132, 1168, 1177, 1201, 1224, 1237, 1254, 1261, 1277, 1311, 1318, 1321, 1326, 1365, 1389, 1407, 1422, 1442, 1450, 1484, 1491, 1500, 1501, 1528, 1585, 1595, 1607, 1628, 1639, 3029, 3046, 3058, 3115, 3141, 3146, 3147, 3174, 3186, 3190, 3191, 3206, 3650
Zero-point energy: 677 kJ/mol
Entropy at 298.15 K (vibrations below 60 cm^-1 counted as 60): 538.7 J/(mol K)
Rotational constants (GHz): 0.526, 0.339, 0.248

33
C[C@@H](c1nnn[nH]1)c1cnccc1Cc1ccnnc1
H 2.4413 -1.1855 -1.9842
H 4.3777 0.3030 -1.5923
N 3.2939 1.7736 -0.6471
C 3.3895 0.5942 -1.2618
H -1.5038 1.7166 -1.8327
C -1.5885 -3.2329 1.2749
C -0.2897 -1.8042 -0.1034
C -0.3967 2.0110 0.0205
H -2.1137 3.0230 -0.8280
N 0.6664 -3.1344 1.6709
C 2.3011 -0.2389 -1.4789
N -2.4844 0.8016 0.7291
H -0.6019 3.2304 -1.7345
H 0.0628 -1.3866 -2.1587
H -2.5315 -3.6591 1.5866
N -0.5322 -3.6295 1.9780
C -0.1175 -0.8214 -1.2416
N -1.8360 -0.0888 2.6152
C 1.0308 0.1359 -1.0464
H -1.0593 -0.2933 -1.3771
H 1.7876 -1.9076 0.5020
H -0.1293 2.8795 0.6295
H 0.0862 0.5993 2.5064
N -2.8298 0.0462 1.8096
C -1.2088 2.5261 -1.1694
C 2.0756 2.1370 -0.2496
C 0.7796 -2.2610 0.6739
N -0.8159 0.5892 2.0617
H 2.0089 3.1055 0.2353
C -1.5256 -2.3237 0.2215
C 0.9125 1.3822 -0.4152
H -2.4245 -2.0205 -0.2974
C -1.2249 1.1328 0.9033

## CP(C)[C@@H](C=O)Cc1cccs1, C9H13OPS

Harmonic vibrations (cm^-1): 28, 46, 55, 83, 111, 163, 200, 203, 208, 237, 263, 286, 310, 332, 354, 504, 572, 587, 641, 684, 705, 708, 723, 736, 763, 830, 845, 868, 876, 883, 914, 918, 967, 990, 1005, 1059, 1095, 1108, 1148, 1178, 1232, 1288, 1322, 1336, 1338, 1364, 1400, 1422, 1466, 1467, 1479, 1482, 1483, 1486, 1580, 1751, 2940, 3030, 3033, 3046, 3048, 3108, 3119, 3121, 3124, 3131, 3212, 3225, 3255
Zero-point energy: 523 kJ/mol
Entropy at 298.15 K (vibrations below 60 cm^-1 counted as 60): 490.3 J/(mol K)
Rotational constants (GHz): 1.572, 0.379, 0.347

25
CP(C)[C@@H](C=O)Cc1cccs1
H -0.5281 0.9121 -1.2334
C 1.0501 2.6167 0.1965
H -1.5531 -0.8923 -2.5735
H 0.6946 4.2291 3.1247
P -1.4744 -1.8707 -0.3476
H 1.6302 -1.5717 0.6064
S -0.6452 2.4690 2.0951
C -0.0797 1.9364 0.5575
C -0.5651 -3.4160 0.0702
H 0.4094 -3.4903 -0.4119
H -1.8472 0.9055 -0.0668
C 1.4571 3.5745 1.1671
H -1.1749 -4.2586 -0.2538
C -0.3142 -0.5565 0.3194
H -0.0371 -1.7911 -2.3596
H -0.4406 -3.4942 1.1501
C -0.7638 0.8232 -0.1735
C -1.1055 -1.7861 -2.1425
H 1.5721 2.4212 -0.7281
C 0.6303 3.6016 2.2524
C 1.1000 -0.8667 -0.0565
H -0.4119 -0.6217 1.4066
H 2.3202 4.2133 1.0628
O 1.6487 -0.4356 -1.0466
H -1.5719 -2.6509 -2.6151

## N/C(=C\c1cnccn1)c1nncs1, C8H7N5S

Harmonic vibrations (cm^-1): 30, 56, 82, 97, 183, 197, 250, 299, 308, 339, 419, 426, 484, 558, 587, 611, 636, 664, 691, 708, 770, 772, 779, 789, 826, 857, 891, 917, 949, 982, 1030, 1052, 1077, 1097, 1168, 1186, 1217, 1253, 1262, 1311, 1342, 1418, 1444, 1469, 1486, 1516, 1556, 1599, 1622, 1673, 3165, 3179, 3197, 3202, 3247, 3528, 3703
Zero-point energy: 396 kJ/mol
Entropy at 298.15 K (vibrations below 60 cm^-1 counted as 60): 452.0 J/(mol K)
Rotational constants (GHz): 2.070, 0.288, 0.253

21
N/C(=C\c1cnccn1)c1nncs1
H -1.1854 1.3063 1.0047
H 1.0983 -1.0474 -0.6703
C -2.7300 0.9231 -1.7376
C 0.3441 -0.3583 -0.3186
N -0.3492 1.0560 1.5081
C 3.5971 -0.9744 2.8313
H -0.1737 1.3303 2.4571
C 0.4920 0.1751 0.9279
S 2.9289 -1.2335 1.2724
C -2.7474 0.2982 -2.9718
H -3.5286 1.5918 -1.4450
C -0.7888 -0.7149 -2.4810
C -0.7529 -0.0915 -1.2154
N 2.9051 -0.1887 3.6004
N -1.7644 -0.5310 -3.3528
H -3.5564 0.4605 -3.6696
N 1.7764 0.2623 2.9780
H 4.5217 -1.4307 3.1450
H 0.0138 -1.3816 -2.7723
N -1.7454 0.7413 -0.8530
C 1.6447 -0.1929 1.7626

## CO[C@@H]1[C@@](F)(Br)CCN[C@]1([P@@](C)CO)C(F)(F)F, C9H15BrF4NO2P

Harmonic vibrations (cm^-1): 32, 55, 59, 79, 97, 116, 137, 145, 157, 159, 197, 206, 217, 221, 239, 250, 268, 274, 303, 316, 324, 341, 343, 365, 424, 447, 498, 512, 548, 586, 591, 645, 664, 705, 716, 746, 798, 819, 847, 861, 895, 906, 934, 943, 991, 1013, 1043, 1071, 1082, 1113, 1152, 1158, 1165, 1183, 1188, 1197, 1226, 1233, 1234, 1266, 1274, 1310, 1315, 1332, 1374, 1379, 1383, 1396, 1466, 1472, 1473, 1476, 1482, 1490, 1501, 1504, 1515, 1522, 2992, 3026, 3039, 3045, 3053, 3064, 3071, 3099, 3107, 3124, 3131, 3154, 3154, 3538, 3597
Zero-point energy: 659 kJ/mol
Entropy at 298.15 K (vibrations below 60 cm^-1 counted as 60): 598.1 J/(mol K)
Rotational constants (GHz): 0.455, 0.240, 0.219

33
CO[C@@H]1[C@@](F)(Br)CCN[C@]1([P@@](C)CO)C(F)(F)F
F -2.4352 -0.0296 1.9565
C -1.7808 -0.9069 1.1519
H 2.5444 2.4158 -0.8019
H 1.8240 0.3180 1.2795
H -1.7226 0.5939 -2.6244
O -2.1579 0.6858 -0.5946
H 1.1301 -1.1740 2.9078
C 0.1454 0.5597 0.1691
H 3.2031 1.3565 -2.0480
C -0.0754 1.9938 0.7119
H -1.2284 -2.0416 2.8549
F -0.4223 2.8634 -0.2327
H 1.8824 -1.4742 -0.0697
P 0.9600 0.7224 -1.5515
F -0.9794 2.0682 1.6846
H -0.0301 0.1584 2.9236
H -0.3363 -2.4631 1.3841
N 0.9922 -0.2201 1.0745
F 1.0830 2.4469 1.2416
H -0.9761 -0.9957 -0.7854
C -2.5533 0.4314 -1.9363
Br -3.1311 -2.1822 0.5214
H 0.5116 -1.6093 -2.0815
C -0.7432 -1.6382 1.9679
C 2.6187 1.3819 -1.1282
H -2.9362 -0.5845 -2.0408
C -1.2007 -0.1909 -0.0810
O 2.2489 -1.7015 -0.9393
C 1.4281 -1.0435 -1.8769
H -3.3468 1.1389 -2.1554
H 3.1453 0.7883 -0.3832
H 1.9737 -1.0023 -2.8225
C 0.3649 -0.6655 2.3240